**Computed isomers (gas phase, 298.15 K)**

C15H15N (±0.3 kcal/mol):

isomer: ΔH relative to the lowest isomer listed (kcal/mol)
CC#C[C@H]1C=C[C@@H](c2ccc(N)cc2)C=C1: 0.0
CC#C[C@H]1C=C[C@H](c2ccc(N)cc2)C=C1: 0.3

C9H17NOSi (±0.5 kcal/mol):

CC#CCOC(=N)C[Si](C)(C)C: 42.4
CC(C)c1cc([Si](C)(C)C)no1: 26.3
C#CC/C(=N\C[Si](C)(C)C)OC: 57.1
C=C/C=C(\C(=O)CN)[Si](C)(C)C: 27.3
C#CC/N=C(\C[Si](C)(C)C)OC: 53.0
CC(=O)CC[C@@H](C#N)[Si](C)(C)C: 0.0
C[Si](C)(C)[C@@H](CO)c1cc[nH]c1: 8.5
C=C(C)[C@@H]1NC(=O)[C@H]1[Si](C)(C)C: 13.4
CN(C)c1cc([Si](C)(C)C)co1: 21.8

C17H27N3O2 (±0.9 kcal/mol):

CCO[C@@H]1CC[C@@H](NC(=O)Nc2ccccc2)N[C@H](CC)C1: 0.0
CC(=O)N[C@@H]1CCN[C@@H]2CCCC[C@@]21CCCc1ccno1: 24.0

C8H8N2O2S (±0.6 kcal/mol):

O=[N+]([O-])c1ccc([C@@H]2C[N@@]2S)cc1: 92.6
C#CCc1ccnc(S(C)(=O)=O)n1: 51.4
O=C(O)c1cc2c(nn1)CCSC2: 1.0
CS(=O)(=O)c1ccc(C=[N+]=[N-])cc1: 37.3
N#CC[C@@H](Nc1cccs1)C(=O)O: 0.0